Bond lengths and angles of CC/N=C\C=C/CC(=O)O (calculated, isolated molecules, atoms numbered as in the SMILES, hydrogens last)

bond: length (Å)
C1-C2: 1.516
C2-N3: 1.461
N3=C4: 1.278
C4-C5: 1.463
C5=C6: 1.341
C6-C7: 1.497
C7-C8: 1.507
C8=O9: 1.202
C8-O10: 1.348

angle: value (degrees)
C1-C2-N3: 109.8
C2-N3-C4: 118.9
N3-C4-C5: 127.4
C4-C5-C6: 124.5
C5-C6-C7: 125.9
C6-C7-C8: 112.2
C7-C8-O9: 126.1
C7-C8-O10: 111.0
O9-C8-O10: 122.8